# Conformers of CC(=O)N/C=C\c1ccco1 (computed, isolated molecules, atoms numbered as in the SMILES, hydrogens last, from a machine-learned potential, ±0.4 kJ/mol)

| conformer | shape | energy above the lowest (kJ/mol) |
| --- | --- | --- |
| 1 | C1-C2-N4-C5 179°; C2-N4-C5-C6 -180°; C5-C6-C7-C8 180° | 0.00 |
| 2 | C1-C2-N4-C5 0°; C2-N4-C5-C6 180°; C5-C6-C7-C8 -180° | 8.33 |
| 3 | C1-C2-N4-C5 173°; C2-N4-C5-C6 180°; C5-C6-C7-C8 -26° | 11.83 |
| 4 | C1-C2-N4-C5 5°; C2-N4-C5-C6 -177°; C5-C6-C7-C8 22° | 17.88 |